Dumbbell cut from potassium bromide, K16Br16, calculated

Root-mean-square spreads of the atoms along three axes (Å): as cut 6.2 × 2.3 × 2.2, relaxed 4.3 × 2.4 × 2.0

Energy released: 5.8 eV, ±2%

As cut (Å):
K -9.60 -3.18 -0.01
K -9.60 -0.03 -3.22
Br -9.58 -0.01 0.02
K -9.64 -0.04 3.19
Br -9.61 3.23 -3.19
K -9.62 3.19 -0.01
Br -9.62 3.21 3.23
Br -6.38 -3.22 0.00
Br -6.38 -0.03 -3.18
K -6.38 0.01 0.00
Br -6.41 -0.02 3.20
K -6.41 3.20 -3.20
Br -6.38 3.19 0.03
K -6.42 3.20 3.26
Br -3.21 0.01 -0.02
K -3.20 3.21 -0.03
K -0.01 -0.01 0.03
Br -0.02 3.24 -0.02
K 3.18 -3.23 -0.05
K 3.23 -0.01 -3.20
Br 3.20 -0.01 0.06
K 3.16 -0.01 3.21
Br 3.18 3.24 -3.18
K 3.20 3.21 -0.02
Br 3.22 3.20 3.22
Br 6.41 -3.21 0.01
Br 6.39 -0.02 -3.20
K 6.41 -0.00 -0.03
Br 6.37 0.03 3.23
K 6.38 3.21 -3.18
Br 6.43 3.21 -0.01
K 6.44 3.20 3.26

Relaxed (Å):
K (-5.05, -1.42, 0.91); K (-5.53, -0.61, -3.24); Br (-7.66, -0.78, -0.87); K (-8.83, 0.01, 1.99); Br (-5.16, 2.42, -3.21); K (-7.23, 2.41, -0.91); Br (-8.64, 3.12, 1.81); Br (-2.91, -2.61, 2.84); Br (-2.86, -1.42, -1.79); K (-3.02, 0.46, 3.44); Br (-6.32, -0.36, 3.76); K (-2.47, 1.90, -1.46); Br (-4.67, 1.89, 0.92); K (-6.19, 2.72, 3.72); Br (-3.10, 3.70, 4.11); K (-3.77, 4.86, 1.25); K (-0.11, 3.65, 2.78); Br (-1.06, 4.66, -0.08); K (-0.91, -2.28, 0.59); K (0.20, -1.31, -3.35); Br (-0.44, 0.80, 1.41); K (2.71, -0.13, 1.77); Br (-0.06, 1.82, -3.51); K (1.39, 2.77, -0.85); Br (2.93, 3.08, 2.00); Br (1.87, -1.92, -0.72); Br (2.95, -1.17, -4.90); K (4.50, -0.88, -2.13); Br (5.67, -0.34, 0.77); K (2.66, 1.87, -4.99); Br (4.23, 2.39, -2.33); K (5.61, 2.69, 0.45)


Wagon cut from germanium, Ge53H72, heated, 1.5 ps at each temperature

| temperature (K) | bonds left from before heating | pieces | outcome |
| --- | --- | --- | --- |
| 300 | 100% | 1 | holds its shape |
| 700 | 100% | 1 | holds its shape |
| 1100 | 100% | 1 | holds its shape |
| 1600 | 100% | 1 | holds its shape |
| 2200 | 99% | 1 | holds its shape |